# Calculated conformers of OCCC1(/N=C\c2cnn[nH]2)CCC1 (isolated molecules, atoms numbered as in the SMILES, hydrogens last, from a machine-learned potential, ±0.1 kcal/mol)

conformer	shape	ΔE (kcal/mol)
1	H15-O1-C2-C3 -179°; O1-C2-C3-C4 79°; C2-C3-C4-N5 -164°; C3-C4-N5-C6 82°; N5-C6-C7-C8 167°; hydrogen bond N11-H···O1 1.90 Å	0.00
2	H15-O1-C2-C3 -171°; O1-C2-C3-C4 87°; C2-C3-C4-N5 -28°; C3-C4-N5-C6 -86°; N5-C6-C7-C8 -115°; hydrogen bond N11-H···O1 1.98 Å	2.17
3	H15-O1-C2-C3 -53°; O1-C2-C3-C4 67°; C2-C3-C4-N5 -67°; C3-C4-N5-C6 -78°; N5-C6-C7-C8 -176°; hydrogen bond O1-H···N5 2.09 Å	2.40
4	H15-O1-C2-C3 176°; O1-C2-C3-C4 -76°; C2-C3-C4-N5 -54°; C3-C4-N5-C6 -87°; N5-C6-C7-C8 -170°	4.42
5	H15-O1-C2-C3 -69°; O1-C2-C3-C4 -174°; C2-C3-C4-N5 -63°; C3-C4-N5-C6 -72°; N5-C6-C7-C8 174°	4.62